Relaxed molecules: calculated positions (Å); atoms in the order of the SMILES, hydrogens last

**CO[C@H](O)/C=C\C(=O)NC(C)=O**

C1: at (2.658, 1.709, 0.821)
O2: at (1.975, 0.779, -0.003)
C3: at (1.455, 1.378, -1.162)
O4: at (0.496, 2.350, -0.897)
C5: at (0.945, 0.244, -2.022)
C6: at (-0.028, -0.622, -1.717)
C7: at (-0.845, -0.590, -0.478)
O8: at (-1.144, 0.428, 0.121)
N9: at (-1.267, -1.842, -0.086)
C10: at (-2.053, -2.225, 1.013)
C11: at (-2.587, -1.160, 1.918)
O12: at (-2.257, -3.405, 1.168)
H13: at (3.469, 2.191, 0.267)
H14: at (3.075, 1.145, 1.649)
H15: at (1.981, 2.475, 1.196)
H16: at (2.257, 1.903, -1.690)
H17: at (-0.257, 1.884, -0.497)
H18: at (1.453, 0.105, -2.967)
H19: at (-0.247, -1.424, -2.411)
H20: at (-0.945, -2.633, -0.621)
H21: at (-3.175, -1.648, 2.687)
H22: at (-3.193, -0.452, 1.356)
H23: at (-1.771, -0.591, 2.356)

C3 [C@H]: H16, O4, C5 anticlockwise seen from O2
C5=C6 Z: C3 and C7 on the same side

**CCC=C=CC(C)(C)C**

C1: at (1.405, -1.974, 1.827)
C2: at (1.995, -2.393, 0.491)
C3: at (1.242, -1.866, -0.702)
C4: at (0.161, -1.130, -0.631)
C5: at (-0.911, -0.386, -0.538)
C6: at (-0.928, 1.127, -0.461)
C7: at (0.482, 1.700, -0.502)
C8: at (-1.738, 1.663, -1.643)
C9: at (-1.612, 1.534, 0.846)
H10: at (1.983, -2.390, 2.651)
H11: at (1.400, -0.888, 1.926)
H12: at (0.376, -2.316, 1.922)
H13: at (2.029, -3.484, 0.426)
H14: at (3.033, -2.058, 0.419)
H15: at (1.629, -2.124, -1.682)
H16: at (-1.882, -0.872, -0.512)
H17: at (1.079, 1.331, 0.332)
H18: at (0.446, 2.788, -0.443)
H19: at (0.990, 1.421, -1.426)
H20: at (-2.749, 1.254, -1.640)
H21: at (-1.812, 2.751, -1.589)
H22: at (-1.264, 1.396, -2.587)
H23: at (-2.621, 1.123, 0.902)
H24: at (-1.684, 2.621, 0.913)
H25: at (-1.049, 1.172, 1.706)

**COc1ccc(CC(=N)OCN)cc1**

C1: at (0.407, -3.786, -2.929)
O2: at (1.232, -2.640, -2.868)
C3: at (1.107, -1.850, -1.768)
C4: at (0.228, -2.096, -0.717)
C5: at (0.189, -1.217, 0.364)
C6: at (1.011, -0.100, 0.420)
C7: at (0.940, 0.867, 1.576)
C8: at (-0.161, 1.880, 1.386)
N9: at (-0.043, 3.098, 1.036)
O10: at (-1.362, 1.329, 1.617)
C11: at (-2.511, 2.180, 1.345)
N12: at (-2.730, 3.225, 2.276)
C13: at (1.883, 0.132, -0.646)
C14: at (1.937, -0.728, -1.728)
H15: at (-0.649, -3.513, -2.933)
H16: at (0.604, -4.460, -2.094)
H17: at (0.655, -4.282, -3.861)
H18: at (-0.423, -2.956, -0.722)
H19: at (-0.502, -1.409, 1.175)
H20: at (1.886, 1.395, 1.680)
H21: at (0.746, 0.327, 2.503)
H22: at (0.934, 3.323, 0.890)
H23: at (-3.342, 1.481, 1.359)
H24: at (-2.377, 2.599, 0.352)
H25: at (-1.961, 3.879, 2.249)
H26: at (-2.845, 2.876, 3.215)
H27: at (2.534, 0.997, -0.625)
H28: at (2.615, -0.555, -2.551)

**O=C(O)CC(O)(O)Cc1ccc([N+](=O)[O-])cc1**

O1: at (3.683, -1.946, -0.946)
C2: at (3.539, -1.946, 0.255)
O3: at (4.571, -2.043, 1.101)
C4: at (2.215, -1.874, 0.966)
C5: at (1.246, -0.938, 0.250)
O6: at (1.860, 0.329, 0.308)
O7: at (1.014, -1.330, -1.070)
C8: at (-0.115, -0.931, 0.956)
C9: at (-1.049, 0.088, 0.368)
C10: at (-1.159, 1.355, 0.943)
C11: at (-1.987, 2.324, 0.388)
C12: at (-2.701, 2.001, -0.754)
N13: at (-3.578, 3.017, -1.350)
O14: at (-3.644, 4.104, -0.796)
O15: at (-4.188, 2.714, -2.365)
C16: at (-2.617, 0.753, -1.353)
C17: at (-1.785, -0.200, -0.784)
H18: at (5.368, -2.107, 0.557)
H19: at (1.795, -2.880, 0.984)
H20: at (2.371, -1.543, 1.989)
H21: at (1.330, 0.928, -0.227)
H22: at (1.883, -1.497, -1.466)
H23: at (0.053, -0.714, 2.010)
H24: at (-0.542, -1.930, 0.870)
H25: at (-0.594, 1.586, 1.835)
H26: at (-2.085, 3.306, 0.821)
H27: at (-3.191, 0.548, -2.242)
H28: at (-1.692, -1.173, -1.243)

**O=C(O)c1nccc(Cc2ccccc2)n1**

O1: at (2.034, 4.499, 1.462)
C2: at (2.142, 3.511, 2.126)
O3: at (2.787, 3.481, 3.299)
C4: at (1.564, 2.164, 1.732)
N5: at (1.782, 1.175, 2.601)
C6: at (1.275, -0.013, 2.270)
C7: at (0.566, -0.206, 1.096)
C8: at (0.399, 0.895, 0.261)
C9: at (-0.346, 0.842, -1.049)
C10: at (-0.914, -0.504, -1.394)
C11: at (-2.194, -0.862, -0.972)
C12: at (-2.706, -2.125, -1.253)
C13: at (-1.942, -3.045, -1.961)
C14: at (-0.665, -2.695, -2.389)
C15: at (-0.157, -1.432, -2.106)
N16: at (0.904, 2.092, 0.585)
H17: at (2.726, 2.568, 3.625)
H18: at (1.444, -0.824, 2.966)
H19: at (0.158, -1.173, 0.841)
H20: at (-1.135, 1.594, -0.997)
H21: at (0.344, 1.182, -1.823)
H22: at (-2.793, -0.148, -0.423)
H23: at (-3.702, -2.386, -0.923)
H24: at (-2.340, -4.025, -2.183)
H25: at (-0.068, -3.403, -2.946)
H26: at (0.835, -1.163, -2.444)

**CS[C@H](CS)CC=O**

C1: at (1.116, 2.113, -0.048)
S2: at (-0.482, 1.369, -0.426)
C3: at (-0.097, -0.396, -0.180)
C4: at (-0.317, -1.186, -1.464)
S5: at (0.812, -0.747, -2.807)
C6: at (-0.950, -0.957, 0.948)
C7: at (-0.561, -0.452, 2.311)
O8: at (0.455, 0.153, 2.548)
H9: at (1.397, 1.887, 0.977)
H10: at (0.995, 3.187, -0.168)
H11: at (1.874, 1.758, -0.742)
H12: at (0.955, -0.447, 0.101)
H13: at (-0.132, -2.245, -1.276)
H14: at (-1.347, -1.086, -1.805)
H15: at (0.428, 0.534, -2.873)
H16: at (-0.868, -2.051, 0.989)
H17: at (-2.010, -0.741, 0.790)
H18: at (-1.267, -0.696, 3.125)

C3 [C@H]: H12, C4, C6 anticlockwise seen from S2

**CS[C@H]1CC[C@H](Br)C1**

C1: at (2.230, 0.633, -1.923)
S2: at (1.091, 1.600, -0.920)
C3: at (0.475, 0.308, 0.178)
C4: at (-0.453, 0.928, 1.251)
C5: at (-1.736, 0.078, 1.242)
C6: at (-1.343, -1.220, 0.557)
Br7: at (-0.434, -2.407, 1.833)
C8: at (-0.369, -0.770, -0.516)
H9: at (2.990, 0.168, -1.297)
H10: at (1.706, -0.129, -2.496)
H11: at (2.712, 1.322, -2.611)
H12: at (1.336, -0.157, 0.658)
H13: at (0.034, 0.897, 2.223)
H14: at (-0.674, 1.971, 1.030)
H15: at (-2.162, -0.073, 2.231)
H16: at (-2.496, 0.554, 0.618)
H17: at (-2.178, -1.807, 0.192)
H18: at (0.221, -1.584, -0.933)
H19: at (-0.949, -0.311, -1.321)

C6 [C@H]: H17, Br7, C8 anticlockwise seen from C5

**O=C[C@H]1C(=O)OC[C@@H]1CF**

O1: at (2.535, 0.693, 0.544)
C2: at (1.826, -0.101, 1.112)
C3: at (0.442, -0.448, 0.624)
C4: at (-0.583, -0.364, 1.746)
O5: at (-0.440, -0.699, 2.884)
O6: at (-1.723, 0.176, 1.268)
C7: at (-1.617, 0.417, -0.146)
C8: at (-0.122, 0.461, -0.454)
C9: at (0.221, 0.049, -1.864)
F10: at (-0.169, -1.268, -2.075)
H11: at (2.150, -0.620, 2.025)
H12: at (0.456, -1.493, 0.297)
H13: at (-2.109, -0.399, -0.674)
H14: at (-2.130, 1.351, -0.355)
H15: at (0.269, 1.468, -0.300)
H16: at (-0.300, 0.665, -2.596)
H17: at (1.294, 0.111, -2.035)